# Calculated reaction thermochemistry (isolated molecules, 298.15 K, ±0.7 kcal/mol)

| reaction | type | ΔH (kcal/mol) | Gibbs energy of reaction (kcal/mol) |
| --- | --- | --- | --- |
| c1cc(C2CO2)sc1C1CCC1 + [H][H] → CCC(C)c1ccc(C2CO2)s1 | opening of the four-membered ring with hydrogen | -35.4 | -28.0 |
| c1cc(C2CO2)sc1C1CCC1 + ClCl → ClC1OC1c1ccc(C2CCC2)s1 + Cl | chlorination of a saturated carbon | -30.1 | -29.2 |
| c1cc(C2CO2)sc1C1CCC1 + O[N+](=O)[O-] → O=[N+]([O-])c1cc(C2CO2)sc1C1CCC1 + O | nitration of the aromatic ring with nitric acid | -29.4 | -27.7 |
| c1cc(C2CO2)sc1C1CCC1 + O → OCC(O)c1ccc(C2CCC2)s1 | opening of the epoxide with water | -22.4 | -11.9 |